**Enthalpies of homolysis of O=[N+]([O-])c1cc(C(F)(F)F)on1, computed (isolated molecules, 298.15 K, machine-learned potential, ±0.5 kcal/mol)**

bond: radicals formed; enthalpy of homolysis (kcal/mol)
- C-N: O=[N+][O-] + FC(F)(F)c1c[c]no1; 67.4
- C-C: O=[N+]([O-])c1c[c]on1 + F[C](F)F; 110.7
- C-F: O=[N+]([O-])c1cc([C](F)F)on1 + fluorine atom, [F]; 117.1
- C-H: O=[N+]([O-])c1[c]c(C(F)(F)F)on1 + hydrogen atom, [H]; 125.1